Calculated isomers of C4H7NO3 (isolated molecules, 298.15 K, ±0.8 kJ/mol):

isomer: relative enthalpy (kJ/mol)
- CC(=O)C/C(O)=N/O: 0
- CC(=O)C/C(O)=N\O: 16